Torsional profiles of C=CC(=O)C=O (computed, isolated molecules, the rest relaxed at each angle, atoms numbered as in the SMILES, hydrogens last, from a machine-learned potential, ±0.004 eV):

C1-C2-C3-O4 angle (degrees): energy (eV)
-150: 0.068
-120: 0.188
-90: 0.284
-60: 0.169
-30: 0.043
0: 0.000
30: 0.043
60: 0.169
90: 0.284
120: 0.188
150: 0.068
180: 0.035